## Computed electron affinities of radicals (gas phase, 298.15 K, from a machine-learned potential, ±0.5 kcal/mol)

radical	anion	electron affinity (kcal/mol)
[NH]c1ccc(CC(N=O)c2ccco2)cc1	[NH-]c1ccc(CC(N=O)c2ccco2)cc1	42.6
[NH]c1ccc(C(CN)N=O)cc1	[NH-]c1ccc(C(CN)N=O)cc1	48.1
Nc1ccc(C(C[CH]C(=O)O)N=O)cc1	Nc1ccc(C(C[CH-]C(=O)O)N=O)cc1	48.5
[NH]c1ccc(C(Cc2ccco2)N=O)cc1	[NH-]c1ccc(C(Cc2ccco2)N=O)cc1	48.5
[NH]c1ccc(C(CCC(=O)O)N=O)cc1	[NH-]c1ccc(C(CCC(=O)O)N=O)cc1	48.6
NC(=O)[CH]CN=O	NC(=O)[CH-]CN=O	49.0
O=C[CH]CN=O	O=C[CH-]CN=O	55.1
[O]CCC(CC=O)N=O	O=CCC(CC[O-])N=O	60.5
O=C[CH]C(N=O)c1ccncc1	O=C[CH-]C(N=O)c1ccncc1	62.9
O=C[CH]C(CCO)N=O	O=C[CH-]C(CCO)N=O	63.2
[NH]C(=O)CCN=O	[NH-]C(=O)CCN=O	74.7
Nc1ccc(C(CCC([O])=O)N=O)cc1	Nc1ccc(C(CCC(=O)[O-])N=O)cc1	85.2